Reaction enthalpies from bond strengths (computed, isolated molecules, 298.15 K, bond dissociation enthalpies in kcal/mol, from a machine-learned potential, ±0.5 kcal/mol):

CC(=O)Nc1cnc(O)nc1 + S (hydrogen sulfide) → CS (methanethiol) + O=CNc1cnc(O)nc1: ΔH 10.8 kcal/mol
  broken: C-C in CC(=O)Nc1cnc(O)nc1 89.1, S-H in S (hydrogen sulfide) 90.9
  formed: C-S in CS (methanethiol) 74.4, C-H in O=CNc1cnc(O)nc1 94.8